Conformers of N#C[C@@H]1CCC[C@H]1O, computed (isolated molecules, atoms numbered as in the SMILES, hydrogens last, machine-learned potential, ±0.4 kJ/mol):

conformer,shape,relative energy (kJ/mol)
1,C6-C7-O8-H17 -173°,0.0
2,C6-C7-O8-H17 37°,2.7
3,C6-C7-O8-H17 -67°,3.3